Enthalpies of isomers, calculated (isolated molecules, 298.15 K)

C13H22ClN4O4P (±0.3 kcal/mol):

{"isomer": "C[P@](CCl)N1C[C@@H](C(=O)O)[C@H]2NCC[C@@]2(NC(=O)C/C=N/O)C1", "delta_h_relative_to_the_lowest_isomer_listed_kcal_per_mol": 4.3}
{"isomer": "C[P@](CCl)N1C[C@H](C(=O)O)[C@@H]2NCC[C@]2(NC(=O)C/C=N\\O)C1", "delta_h_relative_to_the_lowest_isomer_listed_kcal_per_mol": 3.5}
{"isomer": "C[P@](CCl)N1C[C@@H](C(=O)O)[C@H]2NCC[C@]2(NC(=O)C/C=N\\O)C1", "delta_h_relative_to_the_lowest_isomer_listed_kcal_per_mol": 1.1}
{"isomer": "C[P@](CCl)N1C[C@H](C(=O)O)[C@H]2NCC[C@]2(NC(=O)C/C=N\\O)C1", "delta_h_relative_to_the_lowest_isomer_listed_kcal_per_mol": 0.0}

C9H6N4O (±0.6 kcal/mol):

{"isomer": "Oc1cccc(C#Cn2ncnn2)c1", "delta_h_relative_to_the_lowest_isomer_listed_kcal_per_mol": 48.5}
{"isomer": "COc1nnc2cc(C#N)ccc2n1", "delta_h_relative_to_the_lowest_isomer_listed_kcal_per_mol": 0.0}

C16H24 (±0.3 kcal/mol):

{"isomer": "CC(C)[C@@H]1CC[C@H](Cc2ccccc2)CC1", "delta_h_relative_to_the_lowest_isomer_listed_kcal_per_mol": 4.5}
{"isomer": "CC(C)[C@@H]1CC[C@@H](Cc2ccccc2)CC1", "delta_h_relative_to_the_lowest_isomer_listed_kcal_per_mol": 0.0}

C13H18N2O3S (±0.3 kcal/mol):

{"isomer": "CC(=O)[C@]1(C(=O)O)C[C@H](CCc2ccsn2)CCN1", "delta_h_relative_to_the_lowest_isomer_listed_kcal_per_mol": 0.7}
{"isomer": "CC(=O)[C@]1(C(=O)O)C[C@@H](CCc2ccsn2)CCN1", "delta_h_relative_to_the_lowest_isomer_listed_kcal_per_mol": 0.0}

C5H9N3OS (±0.5 kcal/mol):

{"isomer": "CSCCCC(=O)N=[N+]=[N-]", "delta_h_relative_to_the_lowest_isomer_listed_kcal_per_mol": 38.7}
{"isomer": "C=CNC(=S)NNC(C)=O", "delta_h_relative_to_the_lowest_isomer_listed_kcal_per_mol": 24.4}
{"isomer": "N#CCNC(=S)NCCO", "delta_h_relative_to_the_lowest_isomer_listed_kcal_per_mol": 15.7}
{"isomer": "CSCNC(=O)[C@H](N)C#N", "delta_h_relative_to_the_lowest_isomer_listed_kcal_per_mol": 9.3}
{"isomer": "CS[C@H](N)C(=O)NCC#N", "delta_h_relative_to_the_lowest_isomer_listed_kcal_per_mol": 9.1}
{"isomer": "N#CCNC(=O)[C@H](N)CS", "delta_h_relative_to_the_lowest_isomer_listed_kcal_per_mol": 3.9}
{"isomer": "CSCNC(=O)NCC#N", "delta_h_relative_to_the_lowest_isomer_listed_kcal_per_mol": 3.4}
{"isomer": "NC(=O)NC(=S)NC1CC1", "delta_h_relative_to_the_lowest_isomer_listed_kcal_per_mol": 0.0}

C13H15N3O3 (±0.8 kcal/mol):

{"isomer": "CC(=O)[C@H](C)Oc1cccc(CNc2cnno2)c1", "delta_h_relative_to_the_lowest_isomer_listed_kcal_per_mol": 75.1}
{"isomer": "CC(C)(C)C(=O)c1cc(NC(=O)c2cc[nH]c2)no1", "delta_h_relative_to_the_lowest_isomer_listed_kcal_per_mol": 48.3}
{"isomer": "NC(=O)N1CC[C@H](NC(=O)c2cccc(C=O)c2)C1", "delta_h_relative_to_the_lowest_isomer_listed_kcal_per_mol": 0.0}